Isomers (calculated, isolated molecules, 298.15 K):

C10H14NP (±0.9 kJ/mol)

{"isomer": "CP(C)/C=C/c1ccc(N)cc1", "enthalpy_above_the_lowest_of_these_kj_per_mol": 0.0}
{"isomer": "CP(C)/C=C\\c1ccc(N)cc1", "enthalpy_above_the_lowest_of_these_kj_per_mol": 10.3}

C6H19OPSi2 (±1.9 kJ/mol)

{"isomer": "CP(C)[SiH2]OC[Si](C)(C)C", "enthalpy_above_the_lowest_of_these_kj_per_mol": 0.0}
{"isomer": "CP(C)CO[SiH2][Si](C)(C)C", "enthalpy_above_the_lowest_of_these_kj_per_mol": 30.3}